One bond to hydrogen stretched or pressed, computed positions (Å) and forces (eV/Å, ±0.009). Atoms in the order of the SMILES, hydrogens last

molecule	bond	relaxed length (Å)	length (Å)	force on H, away from its neighbour (eV/Å)	energy above the relaxed shape (eV)
C#C[C@@H]1COC(=O)[C@H]1OC(C)=O	C4–H16	1.084	1.410	-4.587	1.011
CC[C@@H](NC(C)C)C(=O)O	N4–H17	1.011	1.113	-3.182	0.180
CCCC(=O)/C=C/c1ccc([N+](=O)[O-])cc1	C1–H19	1.089	1.197	-2.639	0.158
O=C(O)C/C=C\[C@@H](O)CF	C6–H15	1.085	1.192	-2.725	0.162
COP(=O)(CC(=O)NCc1ccccc1)OC	C9–H24	1.089	0.957	6.446	0.372
C=C[C@@H](COC)N/C=C/c1ccc(F)cc1	C6–H24	1.094	1.006	3.593	0.143

C#C[C@@H]1COC(=O)[C@H]1OC(C)=O

C1: at (-2.899, 0.875, -1.440); force (-0.012, 0.018, 0.001)
C2: at (-2.011, 0.111, -1.161); force (0.019, -0.041, 0.017)
C3: at (-0.952, -0.817, -0.797); force (-0.058, -0.161, -0.191)
C4: at (-1.463, -2.141, -0.218); force (-0.685, -2.622, -2.691)
O5: at (-0.360, -2.674, 0.533); force (-0.309, -0.087, -0.188)
C6: at (0.498, -1.680, 0.869); force (0.126, 0.080, -0.012)
O7: at (1.515, -1.856, 1.463); force (-0.075, -0.009, -0.027)
C8: at (-0.055, -0.361, 0.342); force (0.011, 0.007, 0.071)
O9: at (0.984, 0.482, -0.097); force (-0.023, -0.021, -0.008)
C10: at (1.387, 1.437, 0.790); force (-0.014, 0.014, 0.009)
C11: at (2.574, 2.170, 0.253); force (0.013, -0.002, -0.003)
O12: at (0.844, 1.632, 1.841); force (0.006, -0.010, -0.008)
H13: at (-3.676, 1.556, -1.687); force (-0.001, -0.004, -0.003)
H14: at (-0.319, -1.024, -1.663); force (0.003, 0.016, 0.008)
H15: at (-2.306, -1.974, 0.452); force (-0.094, -0.252, -0.192)
H16: at (-1.815, -3.085, -1.205); force (1.088, 3.077, 3.224)
H17: at (-0.629, 0.123, 1.135); force (0.014, -0.007, -0.008)
H18: at (3.426, 1.493, 0.238); force (-0.003, 0.001, 0.001)
H19: at (2.385, 2.493, -0.767); force (-0.004, -0.001, -0.005)
H20: at (2.790, 3.020, 0.891); force (0.001, 0.002, 0.004)

CC[C@@H](NC(C)C)C(=O)O

C1: at (-0.948, -2.121, 1.637); force (-0.013, 0.035, 0.002)
C2: at (-1.030, -1.993, 0.122); force (-0.022, -0.046, -0.001)
C3: at (-0.838, -0.556, -0.359); force (0.037, -0.030, 0.090)
N4: at (0.544, -0.111, -0.181); force (1.534, -1.950, 1.669)
C5: at (0.699, 1.245, 0.363); force (0.030, -0.063, 0.142)
C6: at (2.157, 1.455, 0.722); force (-0.008, 0.037, -0.004)
C7: at (0.226, 2.280, -0.643); force (0.014, -0.030, -0.032)
C8: at (-1.236, -0.478, -1.834); force (0.016, -0.004, -0.050)
O9: at (-2.373, -0.574, -2.208); force (0.026, 0.006, 0.021)
O10: at (-0.202, -0.333, -2.668); force (-0.041, -0.005, 0.001)
H11: at (-1.740, -1.542, 2.113); force (0.010, -0.006, -0.001)
H12: at (-1.057, -3.158, 1.945); force (-0.007, -0.018, -0.005)
H13: at (0.005, -1.763, 2.030); force (-0.011, -0.009, 0.002)
H14: at (-2.003, -2.335, -0.229); force (-0.001, 0.000, 0.006)
H15: at (-0.278, -2.624, -0.358); force (-0.002, 0.015, -0.001)
H16: at (-1.534, 0.089, 0.186); force (-0.014, 0.007, 0.012)
H17: at (1.081, -0.825, 0.483); force (-1.567, 2.064, -1.848)
H18: at (0.092, 1.345, 1.274); force (0.005, 0.007, -0.014)
H19: at (2.779, 1.367, -0.168); force (0.010, 0.002, -0.011)
H20: at (2.495, 0.718, 1.451); force (-0.004, -0.011, 0.012)
H21: at (2.306, 2.445, 1.152); force (0.002, -0.002, -0.007)
H22: at (0.317, 3.278, -0.219); force (0.001, -0.002, 0.007)
H23: at (0.831, 2.232, -1.549); force (-0.010, 0.006, -0.001)
H24: at (-0.816, 2.132, -0.923); force (-0.014, 0.003, -0.005)
H25: at (0.571, -0.240, -2.074); force (0.028, -0.007, 0.016)

CCCC(=O)/C=C/c1ccc([N+](=O)[O-])cc1

C1: at (0.677, -4.960, 2.678); force (1.428, -1.366, 1.230)
C2: at (1.360, -3.652, 2.310); force (0.125, -0.059, 0.037)
C3: at (0.443, -2.735, 1.525); force (-0.072, -0.023, -0.010)
C4: at (1.080, -1.427, 1.126); force (-0.034, 0.006, -0.025)
O5: at (2.220, -1.140, 1.430); force (0.040, 0.008, 0.015)
C6: at (0.226, -0.500, 0.331); force (0.028, -0.005, 0.018)
C7: at (0.700, 0.691, -0.056); force (0.006, 0.003, -0.004)
C8: at (-0.006, 1.707, -0.836); force (-0.027, -0.012, 0.001)
C9: at (-1.289, 1.503, -1.364); force (0.032, -0.001, 0.011)
C10: at (-1.921, 2.493, -2.094); force (-0.011, 0.008, -0.015)
C11: at (-1.258, 3.697, -2.297); force (-0.031, 0.003, -0.015)
N12: at (-1.925, 4.748, -3.075); force (0.034, 0.000, 0.002)
O13: at (-1.312, 5.790, -3.259); force (-0.005, -0.006, 0.009)
O14: at (-3.049, 4.516, -3.493); force (-0.015, -0.004, -0.002)
C15: at (0.009, 3.936, -1.795); force (0.004, 0.026, -0.010)
C16: at (0.628, 2.932, -1.065); force (0.023, -0.013, 0.014)
H17: at (0.360, -5.503, 1.787); force (0.067, -0.061, 0.043)
H18: at (-0.209, -4.781, 3.289); force (0.080, -0.061, 0.046)
H19: at (1.412, -5.672, 3.299); force (-1.634, 1.556, -1.368)
H20: at (2.258, -3.846, 1.720); force (-0.028, 0.007, 0.020)
H21: at (1.697, -3.134, 3.207); force (0.003, -0.001, -0.001)
H22: at (0.084, -3.223, 0.612); force (0.012, 0.012, 0.014)
H23: at (-0.460, -2.498, 2.100); force (0.007, -0.002, -0.013)
H24: at (-0.777, -0.828, 0.092); force (-0.022, -0.010, -0.006)
H25: at (1.715, 0.930, 0.245); force (-0.002, 0.001, -0.001)
H26: at (-1.796, 0.562, -1.210); force (-0.004, -0.006, 0.003)
H27: at (-2.906, 2.351, -2.510); force (0.007, 0.005, 0.007)
H28: at (0.488, 4.885, -1.979); force (-0.004, -0.007, 0.002)
H29: at (1.618, 3.096, -0.663); force (-0.006, 0.001, -0.005)

O=C(O)C/C=C\[C@@H](O)CF

O1: at (-1.596, 0.440, 1.498); force (0.011, 0.020, -0.003)
C2: at (-1.973, -0.535, 0.897); force (-0.023, -0.016, 0.017)
O3: at (-3.250, -0.950, 0.938); force (0.024, -0.031, -0.028)
C4: at (-1.136, -1.404, -0.009); force (0.020, 0.048, -0.027)
C5: at (0.318, -1.441, 0.368); force (0.115, -0.029, 0.043)
C6: at (1.186, -0.446, 0.184); force (2.338, -0.316, 0.791)
C7: at (0.856, 0.899, -0.389); force (0.111, 0.027, 0.067)
O8: at (0.777, 1.874, 0.638); force (-0.013, -0.005, -0.027)
C9: at (1.934, 1.399, -1.323); force (0.021, -0.020, 0.009)
F10: at (2.030, 0.543, -2.409); force (-0.001, 0.003, -0.008)
H11: at (-3.728, -0.321, 1.493); force (-0.018, 0.028, 0.024)
H12: at (-1.277, -1.000, -1.014); force (0.001, -0.005, 0.010)
H13: at (-1.568, -2.401, -0.018); force (0.000, -0.018, 0.004)
H14: at (0.661, -2.346, 0.851); force (-0.009, 0.003, -0.005)
H15: at (2.308, -0.584, 0.563); force (-2.564, 0.320, -0.865)
H16: at (-0.084, 0.855, -0.948); force (0.007, -0.022, 0.007)
H17: at (0.059, 1.591, 1.215); force (0.004, -0.009, -0.002)
H18: at (1.687, 2.393, -1.685); force (-0.012, 0.027, -0.016)
H19: at (2.899, 1.420, -0.817); force (-0.011, -0.005, 0.008)

COP(=O)(CC(=O)NCc1ccccc1)OC

C1: at (-0.921, 3.364, 3.258); force (0.006, 0.007, -0.005)
O2: at (0.189, 2.486, 3.009); force (-0.010, 0.003, 0.011)
P3: at (0.193, 1.636, 1.689); force (-0.014, 0.001, -0.023)
O4: at (0.036, 2.370, 0.426); force (0.009, -0.008, 0.021)
C5: at (1.761, 0.778, 1.824); force (0.006, -0.010, 0.003)
C6: at (2.020, -0.187, 0.673); force (-0.020, 0.031, 0.024)
O7: at (2.348, -1.343, 0.876); force (0.002, -0.019, -0.001)
N8: at (1.888, 0.352, -0.562); force (0.016, -0.048, 0.077)
C9: at (1.942, -0.502, -1.740); force (-1.470, -3.563, 4.787)
C10: at (0.628, -1.201, -1.984); force (-0.020, -0.081, 0.090)
C11: at (-0.399, -0.544, -2.661); force (0.021, -0.010, -0.003)
C12: at (-1.640, -1.148, -2.823); force (0.010, 0.024, -0.007)
C13: at (-1.865, -2.421, -2.310); force (-0.051, 0.002, -0.017)
C14: at (-0.844, -3.086, -1.639); force (0.026, -0.035, 0.030)
C15: at (0.397, -2.478, -1.475); force (-0.029, -0.010, -0.015)
O16: at (-0.954, 0.585, 1.965); force (0.010, 0.004, -0.001)
C17: at (-1.534, -0.152, 0.872); force (-0.001, 0.009, -0.023)
H18: at (-1.817, 2.779, 3.452); force (-0.006, -0.003, 0.000)
H19: at (-1.078, 4.019, 2.404); force (0.005, -0.007, 0.007)
H20: at (-0.659, 3.945, 4.134); force (-0.001, 0.004, -0.003)
H21: at (2.536, 1.545, 1.837); force (0.007, 0.002, 0.000)
H22: at (1.803, 0.215, 2.752); force (-0.003, 0.009, 0.003)
H23: at (1.393, 1.233, -0.625); force (-0.006, 0.012, 0.004)
H24: at (2.172, 0.048, -2.489); force (1.532, 3.714, -5.041)
H25: at (2.736, -1.228, -1.584); force (-0.034, -0.050, 0.070)
H26: at (-0.227, 0.449, -3.058); force (-0.010, 0.015, -0.003)
H27: at (-2.428, -0.628, -3.350); force (0.000, -0.006, -0.001)
H28: at (-2.829, -2.893, -2.438); force (0.023, 0.004, 0.007)
H29: at (-1.013, -4.077, -1.241); force (0.000, 0.012, -0.007)
H30: at (1.187, -2.981, -0.933); force (0.003, 0.006, 0.001)
H31: at (-1.651, 0.493, 0.005); force (-0.005, -0.010, 0.012)
H32: at (-0.903, -1.002, 0.619); force (-0.005, 0.007, 0.006)
H33: at (-2.501, -0.501, 1.217); force (0.008, -0.005, -0.002)

C=C[C@@H](COC)N/C=C/c1ccc(F)cc1

C1: at (0.084, -1.771, 2.857); force (0.005, 0.021, -0.008)
C2: at (0.872, -1.830, 1.785); force (-0.004, 0.032, 0.007)
C3: at (1.591, -0.641, 1.213); force (-0.010, -0.034, 0.013)
C4: at (3.040, -0.671, 1.707); force (0.040, 0.014, -0.006)
O5: at (3.862, 0.288, 1.077); force (0.046, -0.129, -0.006)
C6: at (3.550, 1.613, 1.460); force (2.986, -0.886, 1.244)
N7: at (1.624, -0.665, -0.232); force (0.022, 0.016, -0.023)
C8: at (0.511, -0.293, -0.963); force (-0.017, -0.008, 0.041)
C9: at (-0.739, -0.128, -0.493); force (0.015, -0.001, -0.010)
C10: at (-1.886, 0.216, -1.336); force (-0.013, 0.022, 0.006)
C11: at (-1.918, -0.019, -2.717); force (0.008, -0.004, 0.006)
C12: at (-3.010, 0.353, -3.489); force (0.005, -0.011, -0.003)
C13: at (-4.092, 0.949, -2.869); force (0.003, 0.021, 0.018)
F14: at (-5.156, 1.306, -3.612); force (-0.005, -0.006, -0.001)
C15: at (-4.117, 1.180, -1.507); force (-0.018, -0.002, -0.002)
C16: at (-3.011, 0.809, -0.751); force (0.022, -0.022, -0.024)
H17: at (-0.128, -0.827, 3.343); force (-0.001, -0.009, -0.001)
H18: at (-0.373, -2.657, 3.271); force (-0.005, -0.010, 0.001)
H19: at (1.069, -2.775, 1.293); force (0.007, -0.011, -0.007)
H20: at (1.099, 0.271, 1.577); force (-0.002, 0.014, 0.000)
H21: at (3.046, -0.535, 2.793); force (-0.006, 0.001, -0.006)
H22: at (3.479, -1.640, 1.472); force (-0.010, 0.003, 0.001)
H23: at (3.547, 1.711, 2.549); force (0.082, -0.004, 0.020)
H24: at (2.655, 1.904, 1.105); force (-3.203, 1.005, -1.281)
H25: at (4.321, 2.254, 1.044); force (0.071, -0.009, 0.037)
H26: at (2.495, -0.312, -0.600); force (-0.016, -0.013, 0.014)
H27: at (0.720, -0.154, -2.016); force (-0.003, 0.004, -0.023)
H28: at (-0.936, -0.240, 0.564); force (0.004, 0.000, -0.006)
H29: at (-1.087, -0.519, -3.196); force (-0.007, 0.005, 0.000)
H30: at (-3.038, 0.169, -4.553); force (0.001, -0.002, -0.009)
H31: at (-4.982, 1.641, -1.055); force (-0.003, 0.001, -0.003)
H32: at (-3.016, 0.990, 0.315); force (0.001, 0.003, 0.013)